Computed forces (±0.2 kcal/mol/Å), one bond to hydrogen stretched or pressed. Atoms in the order of the SMILES, hydrogens last

molecule	bond	relaxed length (Å)	length (Å)	force on H, away from its neighbour (kcal/mol/Å)	energy above the relaxed shape (kcal/mol)
NC(=O)C(=O)c1ccc(N)cc1	N10–H17	1.005	1.307	-130.5	26.9
C#C[C@@H](O)/C=C\N(C)C	C8–H16	1.088	1.001	86.2	3.4